Calculated positions (pm), relaxed molecules. Atoms in no particular order

26
C9H13NO2Si
C -218.4 75.7 -92.3
C -151.3 -55.0 -59.5
H -15.0 -401.0 9.0
H 316.7 94.5 128.9
C 20.1 195.8 168.4
H 230.9 -44.3 194.0
H 217.2 254.1 -95.7
C 25.9 -189.5 18.0
H 124.9 -203.6 58.9
Si 91.0 88.5 33.6
C -21.8 -60.0 -6.3
H 300.1 -50.6 31.3
N -228.1 -161.3 -86.4
H -358.7 -33.1 -143.6
H -69.3 248.5 136.6
O -165.3 182.5 -76.1
O -341.5 63.0 -140.8
H -243.4 -366.3 -84.9
H 181.8 112.7 -194.3
C 248.4 13.2 103.1
C -179.0 -282.5 -61.8
H 95.0 269.5 198.3
H 55.8 233.7 -165.1
C 139.8 181.2 -120.4
H -3.7 136.0 256.5
C -51.9 -301.3 -9.6

Bonds of each atom but hydrogen, with their lengths:
C1: C2 150.5, O16 120.4, O17 132.9
C2: C1 150.5, C11 140.1, N13 133.9
C5: Si10 186.3, H15 108.5, H22 109.3, H25 109.1
C8: H9 108.0, C11 140.1, C26 139.0
Si10: C5 186.3, C11 190.7, C20 187.8, C24 186.3
C11: C2 140.1, C8 140.1, Si10 190.7
N13: C2 133.9, C21 133.1
O16: C1 120.4
O17: C1 132.9, H14 97.7
C20: H4 109.3, H6 109.0, Si10 187.8, H12 109.1
C21: N13 133.1, H18 108.2, C26 138.7
C24: H7 109.2, Si10 186.3, H19 109.2, H23 108.7
C26: H3 107.9, C8 139.0, C21 138.7

Double bond: C1=O16
Aromatic bonds: C2:C11, C2:N13, C8:C11, C8:C26, N13:C21, C21:C26

SMILES: C[Si](C)(C)c1cccnc1C(=O)O

Atoms in the order of the SMILES: C24, Si10, C5, C20, C11, C8, C26, C21, N13, C2, C1, O16, O17


20
C5H12N2O
C -94.6 29.1 -24.9
H 114.0 -125.7 -79.7
N 2.4 89.1 56.1
N -271.9 -129.3 -76.6
H -279.6 -79.4 -164.0
H -363.8 -135.8 -35.3
H 95.0 176.5 -104.6
H 50.8 -70.3 187.4
C -178.5 -68.9 11.2
H 95.2 92.5 241.1
C 19.4 34.7 188.8
H 166.1 -18.8 -211.4
C 122.4 135.5 -6.8
H 166.5 213.6 54.8
H -174.5 -113.5 109.5
H -100.0 70.8 -124.9
H 285.0 -120.9 -127.8
O 225.7 40.2 -21.7
C 195.0 -61.6 -114.9
H -74.6 42.0 243.6

Bonds of each atom but hydrogen, with their lengths:
C1: N3 139.9, C9 134.0, H16 108.5
N3: C1 139.9, C11 144.4, C13 143.2
N4: H5 100.9, H6 101.0, C9 141.7
C9: C1 134.0, N4 141.7, H15 108.0
C11: N3 144.4, H8 109.6, H10 108.7, H20 109.1
C13: N3 143.2, H7 109.5, H14 108.8, O18 141.3
O18: C13 141.3, C19 141.4
C19: H2 109.1, H12 109.4, H17 108.5, O18 141.4

Double bond: C1=C9

SMILES: COCN(C)/C=C/N

Atoms in the order of the SMILES: C19, O18, C13, N3, C11, C1, C9, N4


15
C5H8FP
H -148.4 -145.9 139.7
H 6.5 -227.5 161.8
H -10.4 -57.0 207.6
H -33.5 203.4 -258.0
C -40.4 -132.8 135.0
H 200.1 17.3 78.7
H -16.9 147.7 46.7
F -309.7 116.1 -83.6
H 231.1 -7.4 -94.5
C 186.5 -51.3 -5.2
C -52.6 86.1 -36.3
C -179.8 122.8 -100.0
P 8.8 -86.6 -36.0
C -80.5 159.3 -172.4
H 239.0 -144.3 16.4

Bonds of each atom but hydrogen, with their lengths:
C5: H1 108.9, H2 109.0, H3 109.2, P13 183.8
F8: C12 131.1
C10: H6 109.2, H9 109.0, P13 183.8, H15 109.0
C11: H7 109.4, C12 146.9, P13 183.3, C14 157.0
C12: F8 131.1, C11 146.9, C14 128.2
P13: C5 183.8, C10 183.8, C11 183.3
C14: H4 107.2, C11 157.0, C12 128.2

Double bond: C12=C14

SMILES: CP(C)[C@H]1C=C1F

Atoms in the order of the SMILES: C10, P13, C5, C11, C14, C12, F8


30
C10H17NOSi
C 126.4 234.5 73.5
C -132.0 -333.9 -3.7
C 99.3 225.3 -227.9
N 77.3 83.8 -206.5
H 93.1 318.9 16.4
H -333.2 -91.9 -92.0
C 170.4 235.9 209.2
H 74.1 -160.9 -173.0
H -219.0 38.6 -125.4
Si -107.3 -148.8 -8.4
C 131.5 104.3 31.6
H -118.9 -378.0 -102.6
C 66.5 -114.8 -74.5
H -56.3 -123.2 233.3
H 139.3 -161.5 -8.0
O 176.8 26.1 134.6
H -111.9 29.5 165.0
H -60.8 -381.5 63.9
C 94.0 31.8 -90.7
C 199.9 107.3 240.2
H 13.9 283.5 -192.0
H 179.3 321.1 274.3
H -228.0 -98.3 201.0
H -232.5 -358.8 30.9
C -127.4 -78.5 163.7
H -218.1 -105.9 -225.5
H 237.2 59.6 329.0
H 189.2 262.5 -178.2
C -231.1 -69.8 -123.3
H 108.4 242.9 -334.7

Bonds of each atom but hydrogen, with their lengths:
C1: H5 107.2, C7 142.7, C11 136.9
C2: Si10 186.8, H12 109.1, H18 109.1, H24 109.2
C3: N4 144.8, H21 109.4, H28 109.3, H30 108.6
N4: C3 144.8, C19 128.0
C7: C1 142.7, C20 135.5, H22 107.6
Si10: C2 186.8, C13 189.0, C25 187.0, C29 186.5
C11: C1 136.9, O16 137.0, C19 147.0
C13: H8 109.0, Si10 189.0, H15 109.1, C19 150.0
O16: C11 137.0, C20 135.2
C19: N4 128.0, C11 147.0, C13 150.0
C20: C7 135.5, O16 135.2, H27 107.5
C25: Si10 187.0, H14 109.1, H17 109.1, H23 109.1
C29: H6 109.1, H9 109.1, Si10 186.5, H26 109.2

Double bond: N4=C19
Aromatic bonds: C1:C7, C1:C11, C7:C20, C11:O16, O16:C20

SMILES: C/N=C(/C[Si](C)(C)C)c1ccco1

Atoms in the order of the SMILES: C3, N4, C19, C13, Si10, C2, C25, C29, C11, C1, C7, C20, O16


19
C7H10O2
C -23.5 44.4 15.7
H -128.9 127.9 -338.8
H 280.8 -100.9 335.6
H 236.4 71.5 328.6
H 72.9 -121.6 -83.3
O -282.6 2.9 -306.9
H -191.8 134.8 -174.8
C -62.5 -32.8 -216.3
H -313.2 -58.7 -240.0
H 119.4 -45.8 386.8
C 149.7 -49.9 174.9
O 196.5 -135.4 102.0
C -166.1 67.2 -256.4
H -100.5 119.8 4.6
H -37.8 -104.9 -293.5
H 10.5 114.0 209.4
C -0.3 -43.5 -97.4
C 40.6 41.9 134.4
C 200.6 -30.7 315.6

Bonds of each atom but hydrogen, with their lengths:
C1: H14 108.3, C17 145.1, C18 134.9
O6: H9 96.0, C13 142.3
C8: C13 149.5, H15 108.5, C17 134.6
C11: O12 121.7, C18 148.2, C19 150.9
O12: C11 121.7
C13: H2 108.9, O6 142.3, H7 109.0, C8 149.5
C17: C1 145.1, H5 108.0, C8 134.6
C18: C1 134.9, C11 148.2, H16 108.3
C19: H3 108.4, H4 109.1, H10 109.0, C11 150.9

Double bonds: C1=C18, C8=C17, C11=O12

SMILES: CC(=O)/C=C\C=C/CO

Atoms in the order of the SMILES: C19, C11, O12, C18, C1, C17, C8, C13, O6


10
C3H4N2O
H -157.5 151.3 115.4
H -32.6 -172.2 -278.1
N 95.7 -24.7 25.1
C 21.3 59.5 107.9
N -106.4 80.3 66.7
O 70.2 105.9 208.4
C 50.5 -80.9 -88.1
H 189.3 -42.7 57.1
C 5.4 -128.5 -189.3
H -135.9 52.3 -24.9

Bonds of each atom but hydrogen, with their lengths:
N3: C4 139.6, C7 134.2, H8 100.5
C4: N3 139.6, N5 135.8, O6 121.0
N5: H1 100.1, C4 135.8, H10 100.2
O6: C4 121.0
C7: N3 134.2, C9 120.6
C9: H2 106.0, C7 120.6

Double bond: C4=O6
Triple bond: C7#C9

SMILES: C#CNC(N)=O

Atoms in the order of the SMILES: C9, C7, N3, C4, N5, O6


25
C12H10O2S
S -81.7 21.9 -89.8
H -450.8 356.6 -5.8
O -271.0 169.2 12.6
O -332.1 195.7 229.3
H -102.5 150.5 247.7
C 349.2 -254.9 -18.0
H -546.5 297.6 132.2
C -478.4 269.3 52.8
H -525.9 198.1 -14.4
C 43.7 29.1 132.7
C 244.7 -179.7 33.9
H 410.1 -314.5 48.5
H 223.6 -182.5 139.8
C -355.5 208.4 112.7
H 455.7 -313.8 -195.1
C 294.8 -178.6 -239.2
C 164.5 -101.7 -50.1
C 374.7 -254.8 -154.8
C 190.9 -102.3 -187.4
C -75.5 103.8 154.9
C 55.7 -21.3 6.1
H 130.9 -41.6 -253.8
C -151.8 107.7 42.1
H 119.5 15.5 208.4
H 313.9 -177.6 -345.6

Bonds of each atom but hydrogen, with their lengths:
S1: C21 173.0, C23 172.3
O3: C14 136.7, C23 137.3
O4: C14 119.6
C6: C11 138.8, H12 108.1, C18 139.2
C8: H2 108.7, H7 108.4, H9 108.8, C14 149.7
C10: C20 142.4, C21 136.8, H24 108.0
C11: C6 138.8, H13 108.0, C17 139.9
C14: O3 136.7, O4 119.6, C8 149.7
C16: C18 139.0, C19 138.9, H25 108.1
C17: C11 139.9, C19 139.8, C21 146.5
C18: C6 139.2, H15 108.0, C16 139.0
C19: C16 138.9, C17 139.8, H22 108.1
C20: H5 107.3, C10 142.4, C23 136.2
C21: S1 173.0, C10 136.8, C17 146.5
C23: S1 172.3, O3 137.3, C20 136.2

Double bond: O4=C14
Aromatic bonds: S1:C21, S1:C23, C6:C11, C6:C18, C10:C20, C10:C21, C11:C17, C16:C18, C16:C19, C17:C19, C20:C23

SMILES: CC(=O)Oc1ccc(-c2ccccc2)s1

Atoms in the order of the SMILES: C8, C14, O4, O3, C23, C20, C10, C21, C17, C19, C16, C18, C6, C11, S1


19
C5H9BO4
C -80.1 -121.1 96.1
H -23.8 277.2 -186.6
H -75.5 245.8 -354.4
B -23.6 -69.0 -41.3
O 134.1 42.9 90.2
H 275.1 49.8 268.5
H 90.2 -237.1 165.3
C -62.1 73.6 -230.4
C 34.4 -147.5 193.3
O 216.1 -24.3 287.2
O -90.0 35.8 -101.9
H -149.9 -48.9 138.7
H -135.6 -213.7 79.3
C -90.4 219.2 -250.4
C 131.2 -33.4 184.2
H 62.2 -126.5 -100.2
H -192.4 241.0 -219.6
O -23.1 -2.3 -314.2
H 3.2 -161.0 296.7

Bonds of each atom but hydrogen, with their lengths:
C1: B4 157.4, C9 152.5, H12 109.1, H13 109.3
B4: C1 157.4, O11 138.1, H16 118.9
O5: C15 121.1
C8: O11 136.8, C14 149.7, O18 119.6
C9: C1 152.5, H7 109.2, C15 149.9, H19 108.8
O10: H6 96.5, C15 133.8
O11: B4 138.1, C8 136.8
C14: H2 108.9, H3 108.4, C8 149.7, H17 108.8
C15: O5 121.1, C9 149.9, O10 133.8
O18: C8 119.6

Double bonds: O5=C15, C8=O18

SMILES: CC(=O)OBCCC(=O)O

Atoms in the order of the SMILES: C14, C8, O18, O11, B4, C1, C9, C15, O5, O10